Electron affinities of radicals (calculated, gas phase, 298.15 K, ±2 kJ/mol)

radical,anion,electron affinity (kJ/mol)
Cc1cccc(C(=O)O[CH]C(N)=O)c1,Cc1cccc(C(=O)O[CH-]C(N)=O)c1,167.2
Cc1cccc(C(=O)OCC([NH])=O)c1,Cc1cccc(C(=O)OCC([NH-])=O)c1,305.9
Cc1cccc(C(=O)O[CH]C=O)c1,Cc1cccc(C(=O)O[CH-]C=O)c1,200.8
Cc1cccc(C(=O)OCC[NH])c1,Cc1cccc(C(=O)OCC[NH-])c1,104.8
N#C[CH]OC(=O)c1cccc(Br)c1,N#C[CH-]OC(=O)c1cccc(Br)c1,195.2
N#C[CH]OC(=O)c1cccc(C(=O)O)c1,N#C[CH-]OC(=O)c1cccc(C(=O)O)c1,194.9
N#CCOC(=O)c1cccc(C([O])=O)c1,N#CCOC(=O)c1cccc(C(=O)[O-])c1,386.0